**Heats of reaction, computed (gas phase, 298.15 K, from a machine-learned potential, ±0.9 kcal/mol)**

reaction: reaction enthalpy (kcal/mol), Gibbs energy of reaction (kcal/mol)
- CCN(O)c1ccnc(Cl)n1 + C = CC + CN(O)c1ccnc(Cl)n1: 4.9, 3.7
- CCN(c1cn(CN)c(C(F)(F)F)c1Br)C(N)c1nnns1 + ClCl = CCN(c1cn(C(N)Cl)c(C(F)(F)F)c1Br)C(N)c1nnns1 + Cl: -25.1, -24.2